**Bond dissociation enthalpies (computed, gas phase, 298.15 K, machine-learned potential, ±0.03 eV)**

**C=Cc1cc2cccc(S(C)(=O)=O)c2[nH]1**

bond	radicals formed	bond dissociation enthalpy (eV)
C-S	C=Cc1cc2cccc([S](=O)=O)c2[nH]1 + [CH3]	3.129
C-S	C=Cc1cc2ccc[c]c2[nH]1 + C[S](=O)=O	3.828
N-H	C=CC1=Cc2cccc(S(C)(=O)=O)c2[N]1 + [H]	4.215
C-H	C=[C]c1cc2cccc(S(C)(=O)=O)c2[nH]1 + [H]	4.497
C-H	[CH2]S(=O)(=O)c1cccc2cc(C=C)[nH]c12 + [H]	4.511
C-H	[CH]=Cc1cc2cccc(S(C)(=O)=O)c2[nH]1 + [H]	4.834
C-H	C=Cc1cc2[c]ccc(S(C)(=O)=O)c2[nH]1 + [H]	4.908
C-H	C=Cc1cc2c[c]cc(S(C)(=O)=O)c2[nH]1 + [H]	4.925
C-H	C=Cc1cc2cc[c]c(S(C)(=O)=O)c2[nH]1 + [H]	4.972
C-H	C=Cc1[c]c2cccc(S(C)(=O)=O)c2[nH]1 + [H]	5.214
C-C	[CH]=C + CS(=O)(=O)c1cccc2c[c][nH]c12	5.439

**C=Cc1cc2cccc(S)c2[nH]1**

bond	radicals formed	bond dissociation enthalpy (eV)
S-H	C=Cc1cc2cccc([S])c2[nH]1 + [H]	3.306
C-S	C=Cc1cc2ccc[c]c2[nH]1 + [SH]	3.919
N-H	C=CC1=Cc2cccc(S)c2[N]1 + [H]	4.008
C-H	C=[C]c1cc2cccc(S)c2[nH]1 + [H]	4.494
C-H	[CH]=Cc1cc2cccc(S)c2[nH]1 + [H]	4.818
C-H	C=Cc1cc2c[c]cc(S)c2[nH]1 + [H]	4.904
C-H	C=Cc1cc2[c]ccc(S)c2[nH]1 + [H]	4.912
C-H	C=Cc1cc2cc[c]c(S)c2[nH]1 + [H]	4.937
C-H	C=Cc1[c]c2cccc(S)c2[nH]1 + [H]	5.198
C-C	[CH]=C + Sc1cccc2c[c][nH]c12	5.428

**C=Cc1cccc2cc(-c3ccccc3)[nH]c12**

bond	radicals formed	bond dissociation enthalpy (eV)
N-H	C=Cc1cccc2c1[N]C(c1ccccc1)=C2 + [H]	3.882
C-H	C=[C]c1cccc2cc(-c3ccccc3)[nH]c12 + [H]	4.393
C-H	[CH]=Cc1cccc2cc(-c3ccccc3)[nH]c12 + [H]	4.696
C-H	C=Cc1cccc2cc(-c3[c]cccc3)[nH]c12 + [H]	4.854
C-H	C=Cc1cccc2cc(-c3c[c]ccc3)[nH]c12 + [H]	4.884
C-H	C=Cc1cccc2cc(-c3cc[c]cc3)[nH]c12 + [H]	4.902
C-H	C=Cc1c[c]cc2cc(-c3ccccc3)[nH]c12 + [H]	4.903
C-H	C=Cc1[c]ccc2cc(-c3ccccc3)[nH]c12 + [H]	4.908
C-H	C=Cc1cc[c]c2cc(-c3ccccc3)[nH]c12 + [H]	4.914
C-C	[CH]=C + [c]1cccc2cc(-c3ccccc3)[nH]c12	5.075
C-H	C=Cc1cccc2[c]c(-c3ccccc3)[nH]c12 + [H]	5.171
C-C	C=Cc1cccc2c[c][nH]c12 + [c]1ccccc1	5.467